Conformers of CP(C)[C@]1(C(=O)Oc2cc(CN)cc(CCO)c2)C[C@@]1(S)C#N, calculated (gas phase, atoms numbered as in the SMILES, hydrogens last, machine-learned potential, ±0.1 kcal/mol)

conformer	shape	ΔE (kcal/mol)
1	C1-P2-C4-C5 35°; P2-C4-C5-O6 -112°; C4-C5-O7-C8 176°; C5-O7-C8-C9 -73°; C9-C10-C11-N12 -141°	0.00
2	C1-P2-C4-C5 141°; P2-C4-C5-O6 -126°; C4-C5-O7-C8 175°; C5-O7-C8-C9 -72°; C9-C10-C11-N12 -148°	0.55
3	C1-P2-C4-C5 -68°; P2-C4-C5-O6 -108°; C4-C5-O7-C8 176°; C5-O7-C8-C9 -90°; C9-C10-C11-N12 180°	1.01
4	C1-P2-C4-C5 34°; P2-C4-C5-O6 -109°; C4-C5-O7-C8 176°; C5-O7-C8-C9 90°; C9-C10-C11-N12 140°	1.54
5	C1-P2-C4-C5 34°; P2-C4-C5-O6 -111°; C4-C5-O7-C8 176°; C5-O7-C8-C9 -80°; C9-C10-C11-N12 143°	1.54